Calculated acidities of Cc1cccc(NCCc2ccccc2)c1 (isolated molecules, 298.15 K, ±0.03 eV)

ion formed: atom; deprotonation enthalpy (eV)
- Cc1cccc([N-]CCc2ccccc2)c1: N; 15.723